Computed conformers (isolated molecules, atoms numbered as in the SMILES, hydrogens last, ±0.1 kcal/mol)

**CC(C)(C/N=N/[C@H]1COC[C@@H]1B(O)O)[C@@H]1NCCCO1**

conformer	shape	energy above the lowest (kcal/mol)
1	C1-C2-C4-N5 68°; C2-C4-N5-N6 -113°; N5-N6-C7-C8 -169°; C10-C11-B12-O13 7°; C11-B12-O13-H35 179°; C2 on C15 equatorial; hydrogen bond O14-H···N5 1.97 Å	0.00
2	C1-C2-C4-N5 -168°; C2-C4-N5-N6 -112°; N5-N6-C7-C8 128°; C10-C11-B12-O13 -33°; C11-B12-O13-H35 1°; C2 on C15 equatorial; hydrogen bond O13-H···O9 2.03 Å	2.90
3	C1-C2-C4-N5 63°; C2-C4-N5-N6 -125°; N5-N6-C7-C8 124°; C10-C11-B12-O13 148°; C11-B12-O13-H35 -2°; C2 on C15 equatorial; hydrogen bond O14-H···O9 2.02 Å	3.23
4	C1-C2-C4-N5 61°; C2-C4-N5-N6 -123°; N5-N6-C7-C8 125°; C10-C11-B12-O13 147°; C11-B12-O13-H35 -2°; C2 on C15 equatorial; hydrogen bond O14-H···O9 2.04 Å	4.57
5	C1-C2-C4-N5 34°; C2-C4-N5-N6 111°; N5-N6-C7-C8 113°; C10-C11-B12-O13 -133°; C11-B12-O13-H35 1°; C2 on C15 equatorial; hydrogen bond N16-H···N6 2.22 Å	5.96

**CC(C)(C/N=N/c1ncc(B(O)O)cn1)[C@H](Br)Oc1ncncn1**

conformer	shape	energy above the lowest (kcal/mol)
1	C1-C2-C4-N5 65°; C2-C4-N5-N6 125°; N5-N6-C7-N8 55°; C9-C10-B11-O12 -5°; C10-B11-O12-H34 -1°	0.00
2	C1-C2-C4-N5 60°; C2-C4-N5-N6 -125°; N5-N6-C7-N8 -58°; C9-C10-B11-O12 180°; C10-B11-O12-H34 -180°	0.01
3	C1-C2-C4-N5 60°; C2-C4-N5-N6 123°; N5-N6-C7-N8 -61°; C9-C10-B11-O12 3°; C10-B11-O12-H34 1°	0.42
4	C1-C2-C4-N5 -60°; C2-C4-N5-N6 121°; N5-N6-C7-N8 56°; C9-C10-B11-O12 -180°; C10-B11-O12-H34 180°	1.13
5	C1-C2-C4-N5 -57°; C2-C4-N5-N6 124°; N5-N6-C7-N8 117°; C9-C10-B11-O12 177°; C10-B11-O12-H34 180°	1.56

**CC(C)(CNC(=O)[C@H]1CN1)[C@H](Cn1ncnn1)C(=O)O**

conformer	shape	energy above the lowest (kcal/mol)
1	C1-C2-C4-N5 -63°; C2-C4-N5-C6 100°; C4-N5-C6-O7 -4°; N5-C6-C8-C9 -66°; C1-C2-C11-C12 -69°; hydrogen bond N5-H···N10 2.20 Å	0.00
2	C1-C2-C4-N5 -179°; C2-C4-N5-C6 -99°; C4-N5-C6-O7 1°; N5-C6-C8-C9 -61°; C1-C2-C11-C12 50°; hydrogen bond N5-H···N10 2.19 Å	0.66
3	C1-C2-C4-N5 57°; C2-C4-N5-C6 105°; C4-N5-C6-O7 -2°; N5-C6-C8-C9 -64°; C1-C2-C11-C12 -71°; hydrogen bond N5-H···N10 2.18 Å	2.17
4	C1-C2-C4-N5 171°; C2-C4-N5-C6 103°; C4-N5-C6-O7 -3°; N5-C6-C8-C9 136°; C1-C2-C11-C12 61°; hydrogen bond N10-H···O7 2.30 Å	2.70
5	C1-C2-C4-N5 61°; C2-C4-N5-C6 99°; C4-N5-C6-O7 -1°; N5-C6-C8-C9 134°; C1-C2-C11-C12 -44°; hydrogen bond N10-H···O7 2.29 Å	2.81

**CC(C)(CNC(=O)[C@H]1CN1)[C@@H](Cn1ncnn1)C(=O)O**

conformer	shape	energy above the lowest (kcal/mol)
1	C1-C2-C4-N5 -65°; C2-C4-N5-C6 101°; C4-N5-C6-O7 -7°; N5-C6-C8-C9 -68°; C1-C2-C11-C12 -166°; hydrogen bond N5-H···N10 2.19 Å	0.00
2	C1-C2-C4-N5 171°; C2-C4-N5-C6 -91°; C4-N5-C6-O7 -10°; N5-C6-C8-C9 -94°; C1-C2-C11-C12 41°; hydrogen bond N5-H···O19 2.14 Å; hydrogen bond O20-H···N10 2.11 Å	1.35
3	C1-C2-C4-N5 69°; C2-C4-N5-C6 100°; C4-N5-C6-O7 -2°; N5-C6-C8-C9 -64°; C1-C2-C11-C12 -166°; hydrogen bond N5-H···N10 2.19 Å	1.54
4	C1-C2-C4-N5 62°; C2-C4-N5-C6 -101°; C4-N5-C6-O7 4°; N5-C6-C8-C9 -64°; C1-C2-C11-C12 71°; hydrogen bond N5-H···N10 2.18 Å	1.57
5	C1-C2-C4-N5 67°; C2-C4-N5-C6 99°; C4-N5-C6-O7 -1°; N5-C6-C8-C9 136°; C1-C2-C11-C12 -167°; hydrogen bond N10-H···O7 2.30 Å	2.03

**CC(C)(CNC(=O)Nc1ccncc1)[C@H]1COCSC1**

conformer	shape	energy above the lowest (kcal/mol)
1	C1-C2-C4-N5 57°; C2-C4-N5-C6 -96°; C4-N5-C6-O7 -6°; N5-C6-N8-C9 11°; C6-N8-C9-C10 -154°; C2 on C15 axial	0.00
2	C1-C2-C4-N5 -65°; C2-C4-N5-C6 105°; C4-N5-C6-O7 -3°; N5-C6-N8-C9 -178°; C6-N8-C9-C10 178°; C2 on C15 equatorial	0.13
3	C1-C2-C4-N5 -56°; C2-C4-N5-C6 -112°; C4-N5-C6-O7 5°; N5-C6-N8-C9 -177°; C6-N8-C9-C10 -11°; C2 on C15 equatorial	0.22
4	C1-C2-C4-N5 -59°; C2-C4-N5-C6 -98°; C4-N5-C6-O7 -3°; N5-C6-N8-C9 -179°; C6-N8-C9-C10 4°; C2 on C15 equatorial	1.18
5	C1-C2-C4-N5 61°; C2-C4-N5-C6 -107°; C4-N5-C6-O7 7°; N5-C6-N8-C9 179°; C6-N8-C9-C10 -6°; C2 on C15 equatorial	1.32

**CC(C)(CNC(=O)Nc1ccsn1)n1ncnc1[N+](=O)[O-]**

conformer	shape	energy above the lowest (kcal/mol)
1	C1-C2-C4-N5 60°; C2-C4-N5-C6 -100°; C4-N5-C6-O7 -1°; N5-C6-N8-C9 -4°; C6-N8-C9-C10 -177°; hydrogen bond N5-H···N13 1.94 Å	0.00
2	C1-C2-C4-N5 -57°; C2-C4-N5-C6 -97°; C4-N5-C6-O7 0°; N5-C6-N8-C9 -2°; C6-N8-C9-C10 180°; hydrogen bond N5-H···N13 1.93 Å	1.17
3	C1-C2-C4-N5 -176°; C2-C4-N5-C6 -99°; C4-N5-C6-O7 -4°; N5-C6-N8-C9 -6°; C6-N8-C9-C10 -176°; hydrogen bond N5-H···N13 1.92 Å	1.44
4	C1-C2-C4-N5 82°; C2-C4-N5-C6 -91°; C4-N5-C6-O7 -13°; N5-C6-N8-C9 -16°; C6-N8-C9-C10 -169°; hydrogen bond N5-H···N13 1.91 Å	1.47
5	C1-C2-C4-N5 177°; C2-C4-N5-C6 101°; C4-N5-C6-O7 -3°; N5-C6-N8-C9 -178°; C6-N8-C9-C10 -6°	2.83